Enthalpies of homolysis (calculated, isolated molecules, 298.15 K, from a machine-learned potential, ±0.6 kcal/mol):

CCOc1nc(C)sc1C:

| bond | radicals formed | enthalpy of homolysis (kcal/mol) |
| --- | --- | --- |
| C-C | methyl radical, [CH3] + [CH2]Oc1nc(C)sc1C | 88.9 |
| C-O | ethyl radical, [CH2]C + Cc1nc([O])c(C)s1 | 59.0 |
| C-O | CC[O] + Cc1[c]nc(C)s1 | 104.5 |
| C-C | CCOc1n[c]sc1C + methyl radical, [CH3] | 104.3 |
| C-C | CCOc1[c]sc(C)n1 + methyl radical, [CH3] | 109.7 |
| C-H | [CH2]COc1nc(C)sc1C + hydrogen atom, [H] | 102.9 |
| C-H | C[CH]Oc1nc(C)sc1C + hydrogen atom, [H] | 96.5 |
| C-H | [CH2]c1nc(OCC)c(C)s1 + hydrogen atom, [H] | 85.0 |
| C-H | [CH2]c1sc(C)nc1OCC + hydrogen atom, [H] | 85.1 |

CCOc1nc(F)n[nH]1:

| bond | radicals formed | enthalpy of homolysis (kcal/mol) |
| --- | --- | --- |
| C-C | methyl radical, [CH3] + [CH2]Oc1nc(F)n[nH]1 | 91.5 |
| C-O | ethyl radical, [CH2]C + [O]c1nc(F)n[nH]1 | 65.0 |
| C-O | CC[O] + Fc1n[c][nH]n1 | 113.2 |
| C-F | CCOc1n[c]n[nH]1 + fluorine atom, [F] | 132.1 |
| C-H | [CH2]COc1nc(F)n[nH]1 + hydrogen atom, [H] | 103.0 |
| C-H | C[CH]Oc1nc(F)n[nH]1 + hydrogen atom, [H] | 98.6 |
| N-H | CCOC1=NC(F)=N[N]1 + hydrogen atom, [H] | 96.8 |

CCOc1nc(NC(=O)Nc2cc[nH]c2)c[nH]1:

| bond | radicals formed | enthalpy of homolysis (kcal/mol) |
| --- | --- | --- |
| C-C | methyl radical, [CH3] + [CH2]Oc1nc(NC(=O)Nc2cc[nH]c2)c[nH]1 | 90.9 |
| C-O | ethyl radical, [CH2]C + [O]c1nc(NC(=O)Nc2cc[nH]c2)c[nH]1 | 49.9 |
| C-O | CC[O] + O=C(Nc1cc[nH]c1)Nc1c[nH][c]n1 | 111.5 |
| C-N | CCOc1n[c]c[nH]1 + [NH]C(=O)Nc1cc[nH]c1 | 110.6 |
| C-N | CCOc1nc([NH])c[nH]1 + O=[C]Nc1cc[nH]c1 | 77.7 |
| C-N | CCOc1nc(N[C]=O)c[nH]1 + [NH]c1cc[nH]c1 | 80.5 |
| C-N | CCOc1nc(NC([NH])=O)c[nH]1 + [c]1cc[nH]c1 | 107.9 |
| C-H | [CH2]COc1nc(NC(=O)Nc2cc[nH]c2)c[nH]1 + hydrogen atom, [H] | 103.0 |
| C-H | C[CH]Oc1nc(NC(=O)Nc2cc[nH]c2)c[nH]1 + hydrogen atom, [H] | 98.0 |
| N-H | CCOc1nc([N]C(=O)Nc2cc[nH]c2)c[nH]1 + hydrogen atom, [H] | 84.9 |
| N-H | CCOc1nc(NC(=O)[N]c2cc[nH]c2)c[nH]1 + hydrogen atom, [H] | 85.2 |
| C-H | CCOc1nc(NC(=O)Nc2[c]c[nH]c2)c[nH]1 + hydrogen atom, [H] | 119.7 |
| C-H | CCOc1nc(NC(=O)Nc2c[c][nH]c2)c[nH]1 + hydrogen atom, [H] | 119.7 |
| N-H | CCOc1nc(NC(=O)NC2=C[N]C=C2)c[nH]1 + hydrogen atom, [H] | 88.9 |
| C-H | CCOc1nc(NC(=O)Nc2[c][nH]cc2)c[nH]1 + hydrogen atom, [H] | 116.5 |
| C-H | CCOc1nc(NC(=O)Nc2cc[nH]c2)[c][nH]1 + hydrogen atom, [H] | 109.4 |
| N-H | CCOC1=NC(NC(=O)Nc2cc[nH]c2)=C[N]1 + hydrogen atom, [H] | 76.6 |

CCOc1nc(NC(C)=O)cc(C(O)c2nnc3[nH]nnc3n2)n1:

| bond | radicals formed | enthalpy of homolysis (kcal/mol) |
| --- | --- | --- |
| C-C | methyl radical, [CH3] + [CH2]Oc1nc(NC(C)=O)cc(C(O)c2nnc3[nH]nnc3n2)n1 | 90.4 |
| C-O | ethyl radical, [CH2]C + CC(=O)Nc1cc(C(O)c2nnc3[nH]nnc3n2)nc([O])n1 | 81.9 |
| C-O | CC[O] + CC(=O)Nc1cc(C(O)c2nnc3[nH]nnc3n2)n[c]n1 | 108.5 |
| C-N | CCOc1n[c]cc(C(O)c2nnc3[nH]nnc3n2)n1 + CC([NH])=O | 112.5 |
| C-N | CCOc1nc([NH])cc(C(O)c2nnc3[nH]nnc3n2)n1 + acetyl radical, C[C]=O | 91.1 |
| C-C | CCOc1nc(N[C]=O)cc(C(O)c2nnc3[nH]nnc3n2)n1 + methyl radical, [CH3] | 89.5 |
| C-C | CCOc1n[c]cc(NC(C)=O)n1 + O[CH]c1nnc2[nH]nnc2n1 | 79.7 |
| C-O | CCOc1nc([CH]c2nnc3[nH]nnc3n2)cc(NC(C)=O)n1 + hydroxyl radical, [OH] | 79.8 |
| C-C | CCOc1nc([CH]O)cc(NC(C)=O)n1 + [c]1nnc2[nH]nnc2n1 | 83.3 |
| C-H | [CH2]COc1nc(NC(C)=O)cc(C(O)c2nnc3[nH]nnc3n2)n1 + hydrogen atom, [H] | 103.0 |
| C-H | C[CH]Oc1nc(NC(C)=O)cc(C(O)c2nnc3[nH]nnc3n2)n1 + hydrogen atom, [H] | 97.9 |
| N-H | CCOc1nc([N]C(C)=O)cc(C(O)c2nnc3[nH]nnc3n2)n1 + hydrogen atom, [H] | 107.5 |
| C-H | [CH2]C(=O)Nc1cc(C(O)c2nnc3[nH]nnc3n2)nc(OCC)n1 + hydrogen atom, [H] | 97.9 |
| C-H | CCOc1nc(NC(C)=O)[c]c(C(O)c2nnc3[nH]nnc3n2)n1 + hydrogen atom, [H] | 116.6 |
| C-H | CCOc1nc(NC(C)=O)cc([C](O)c2nnc3[nH]nnc3n2)n1 + hydrogen atom, [H] | 77.2 |
| O-H | CCOc1nc(NC(C)=O)cc(C([O])c2nnc3[nH]nnc3n2)n1 + hydrogen atom, [H] | 109.5 |
| N-H | CCOc1nc(NC(C)=O)cc(C(O)c2nnc3c(n2)N=N[N]3)n1 + hydrogen atom, [H] | 104.6 |

CCOc1nc(S(=O)(=O)CC)n(C(C)=O)n1:

| bond | radicals formed | enthalpy of homolysis (kcal/mol) |
| --- | --- | --- |
| C-C | methyl radical, [CH3] + [CH2]Oc1nc(S(=O)(=O)CC)n(C(C)=O)n1 | 91.3 |
| C-O | ethyl radical, [CH2]C + CCS(=O)(=O)c1nc([O])nn1C(C)=O | 72.4 |
| C-O | CC[O] + CCS(=O)(=O)c1n[c]nn1C(C)=O | 112.8 |
| C-S | CCOc1n[c]n(C(C)=O)n1 + CC[S](=O)=O | 78.6 |
| C-S | CCOc1nc([S](=O)=O)n(C(C)=O)n1 + ethyl radical, [CH2]C | 74.5 |
| C-C | [CH2]S(=O)(=O)c1nc(OCC)nn1C(C)=O + methyl radical, [CH3] | 94.1 |
| C-N | CCOC1=N[N]C(S(=O)(=O)CC)=N1 + acetyl radical, C[C]=O | 84.8 |
| C-C | CCOc1nc(S(=O)(=O)CC)n([C]=O)n1 + methyl radical, [CH3] | 92.5 |
| C-H | [CH2]COc1nc(S(=O)(=O)CC)n(C(C)=O)n1 + hydrogen atom, [H] | 103.1 |
| C-H | C[CH]Oc1nc(S(=O)(=O)CC)n(C(C)=O)n1 + hydrogen atom, [H] | 98.2 |
| C-H | C[CH]S(=O)(=O)c1nc(OCC)nn1C(C)=O + hydrogen atom, [H] | 100.9 |
| C-H | [CH2]CS(=O)(=O)c1nc(OCC)nn1C(C)=O + hydrogen atom, [H] | 101.3 |
| C-H | [CH2]C(=O)n1nc(OCC)nc1S(=O)(=O)CC + hydrogen atom, [H] | 97.7 |

CCOc1nc(S(N)(=O)=O)ncc1C(C)(C)C:

| bond | radicals formed | enthalpy of homolysis (kcal/mol) |
| --- | --- | --- |
| C-C | methyl radical, [CH3] + [CH2]Oc1nc(S(N)(=O)=O)ncc1C(C)(C)C | 91.2 |
| C-O | ethyl radical, [CH2]C + CC(C)(C)c1cnc(S(N)(=O)=O)nc1[O] | 81.7 |
| C-O | CC[O] + CC(C)(C)c1[c]nc(S(N)(=O)=O)nc1 | 106.5 |
| C-S | CCOc1n[c]ncc1C(C)(C)C + N[S](=O)=O | 78.4 |
| N-S | CCOc1nc([S](=O)=O)ncc1C(C)(C)C + amino radical, [NH2] | 79.8 |
| C-C | CCOc1[c]cnc(S(N)(=O)=O)n1 + tert-butyl radical, C[C](C)C | 102.7 |
| C-C | CCOc1nc(S(N)(=O)=O)ncc1[C](C)C + methyl radical, [CH3] | 77.4 |
| C-H | [CH2]COc1nc(S(N)(=O)=O)ncc1C(C)(C)C + hydrogen atom, [H] | 102.8 |
| C-H | C[CH]Oc1nc(S(N)(=O)=O)ncc1C(C)(C)C + hydrogen atom, [H] | 98.3 |
| N-H | CCOc1nc(S([NH])(=O)=O)ncc1C(C)(C)C + hydrogen atom, [H] | 106.9 |
| C-H | CCOc1nc(S(N)(=O)=O)n[c]c1C(C)(C)C + hydrogen atom, [H] | 107.7 |
| C-H | [CH2]C(C)(C)c1cnc(S(N)(=O)=O)nc1OCC + hydrogen atom, [H] | 102.8 |

CCOc1nc2c(cc1S(C)(=O)=O)CCC2:

| bond | radicals formed | enthalpy of homolysis (kcal/mol) |
| --- | --- | --- |
| C-C | methyl radical, [CH3] + [CH2]Oc1nc2c(cc1S(C)(=O)=O)CCC2 | 90.4 |
| C-O | ethyl radical, [CH2]C + CS(=O)(=O)c1cc2c(nc1[O])CCC2 | 73.5 |
| C-O | CC[O] + CS(=O)(=O)c1[c]nc2c(c1)CCC2 | 105.2 |
| C-S | CCOc1[c]cc2c(n1)CCC2 + C[S](=O)=O | 84.3 |
| C-S | CCOc1nc2c(cc1[S](=O)=O)CCC2 + methyl radical, [CH3] | 73.0 |
| C-H | [CH2]COc1nc2c(cc1S(C)(=O)=O)CCC2 + hydrogen atom, [H] | 102.7 |
| C-H | C[CH]Oc1nc2c(cc1S(C)(=O)=O)CCC2 + hydrogen atom, [H] | 97.6 |
| C-H | CCOc1nc2c([c]c1S(C)(=O)=O)CCC2 + hydrogen atom, [H] | 114.5 |
| C-H | [CH2]S(=O)(=O)c1cc2c(nc1OCC)CCC2 + hydrogen atom, [H] | 104.2 |
| C-H | CCOc1nc2c(cc1S(C)(=O)=O)[CH]CC2 + hydrogen atom, [H] | 87.6 |
| C-H | CCOc1nc2c(cc1S(C)(=O)=O)C[CH]C2 + hydrogen atom, [H] | 97.2 |
| C-H | CCOc1nc2c(cc1S(C)(=O)=O)CC[CH]2 + hydrogen atom, [H] | 86.4 |

CCOc1nc2n[nH]nc2c(OCO)c1Br:

| bond | radicals formed | enthalpy of homolysis (kcal/mol) |
| --- | --- | --- |
| C-C | methyl radical, [CH3] + [CH2]Oc1nc2n[nH]nc2c(OCO)c1Br | 90.6 |
| C-O | ethyl radical, [CH2]C + [O]c1nc2n[nH]nc2c(OCO)c1Br | 79.7 |
| C-O | CC[O] + OCOc1c(Br)[c]nc2n[nH]nc12 | 106.5 |
| C-O | CCOc1nc2n[nH]nc2[c]c1Br + [O]CO | 104.1 |
| C-O | CCOc1nc2n[nH]nc2c([O])c1Br + [CH2]O | 71.9 |
| C-O | [CH2]Oc1c(Br)c(OCC)nc2n[nH]nc12 + hydroxyl radical, [OH] | 101.7 |
| C-Br | CCOc1[c]c(OCO)c2n[nH]nc2n1 + bromine atom, [Br] | 82.8 |
| C-H | [CH2]COc1nc2n[nH]nc2c(OCO)c1Br + hydrogen atom, [H] | 103.3 |
| C-H | C[CH]Oc1nc2n[nH]nc2c(OCO)c1Br + hydrogen atom, [H] | 97.9 |
| N-H | CCOc1nc2c(c(OCO)c1Br)=N[N]N=2 + hydrogen atom, [H] | 99.3 |
| C-H | CCOc1nc2n[nH]nc2c(O[CH]O)c1Br + hydrogen atom, [H] | 98.3 |
| O-H | CCOc1nc2n[nH]nc2c(OC[O])c1Br + hydrogen atom, [H] | 107.7 |